# Heats of reaction (calculated, gas phase, 298.15 K, ±0.03 eV)

reaction: type | reaction enthalpy (eV)
ClCOc1cccc(Cl)c1 + nitric acid, O[N+](=O)[O-] → O=[N+]([O-])c1c(Cl)cccc1OCCl + water, O: nitration of the aromatic ring with nitric acid | -0.886
ClCOc1cccc(Cl)c1 + chlorine, ClCl → Clc1cccc(OC(Cl)Cl)c1 + hydrogen chloride, Cl: chlorination of a saturated carbon | -1.102